## Conformers (computed, isolated molecules, atoms numbered as in the SMILES, hydrogens last, ±0.1 kcal/mol)

### CC(=O)O[C@H]1CC[C@@H](c2ccc(C#N)cc2)C1

| conformer | shape | ΔE (kcal/mol) |
| --- | --- | --- |
| 1 | C1-C2-O4-C5 -180°; C2-O4-C5-C6 82°; C7-C8-C9-C10 66° | 0.00 |
| 2 | C1-C2-O4-C5 -178°; C2-O4-C5-C6 167°; C7-C8-C9-C10 -114° | 0.13 |
| 3 | C1-C2-O4-C5 180°; C2-O4-C5-C6 170°; C7-C8-C9-C10 169° | 1.32 |
| 4 | C1-C2-O4-C5 -178°; C2-O4-C5-C6 165°; C7-C8-C9-C10 56° | 1.47 |
| 5 | C1-C2-O4-C5 -180°; C2-O4-C5-C6 166°; C7-C8-C9-C10 53° | 1.52 |

### C1NC[C@H]2[C@H]3CCSC[C@H]3CC[C@H]2O1

| conformer | shape | ΔE (kcal/mol) |
| --- | --- | --- |
| 1 | C5 on C4 equatorial; C12 on C13 axial; C3 on C4 axial; C6 on C5 equatorial; C9 on C10 axial; O14 on C13 equatorial; C4 on C5 axial; C11 on C10 equatorial | 0.00 |
| 2 | differs in other angles | 2.50 |
| 3 | differs in other angles | 5.47 |

### C=C[C@H](N/C=C/CC)[N+](=O)[O-]

| conformer | shape | ΔE (kcal/mol) |
| --- | --- | --- |
| 1 | C1-C2-C3-N4 -16°; C2-C3-N4-C5 175°; C3-N4-C5-C6 -9°; C5-C6-C7-C8 -120°; C2-C3-N9-O10 -85° | 0.00 |
| 2 | C1-C2-C3-N4 -16°; C2-C3-N4-C5 175°; C3-N4-C5-C6 -8°; C5-C6-C7-C8 116°; C2-C3-N9-O10 -86° | 0.12 |
| 3 | C1-C2-C3-N4 -14°; C2-C3-N4-C5 170°; C3-N4-C5-C6 143°; C5-C6-C7-C8 -114°; C2-C3-N9-O10 -81° | 0.76 |
| 4 | C1-C2-C3-N4 -134°; C2-C3-N4-C5 178°; C3-N4-C5-C6 -9°; C5-C6-C7-C8 -3°; C2-C3-N9-O10 -98° | 0.78 |
| 5 | C1-C2-C3-N4 -13°; C2-C3-N4-C5 170°; C3-N4-C5-C6 141°; C5-C6-C7-C8 3°; C2-C3-N9-O10 -82° | 0.93 |

### N#CC/C=C\C=C/C(=O)O

| conformer | shape | ΔE (kcal/mol) |
| --- | --- | --- |
| 1 | C2-C3-C4-C5 -121°; C4-C5-C6-C7 -179°; C6-C7-C8-O9 4°; C7-C8-O10-H17 180° | 0.00 |
| 2 | C2-C3-C4-C5 -119°; C4-C5-C6-C7 -179°; C6-C7-C8-O9 179°; C7-C8-O10-H17 -180° | 1.53 |
| 3 | C2-C3-C4-C5 -134°; C4-C5-C6-C7 -56°; C6-C7-C8-O9 7°; C7-C8-O10-H17 179° | 2.49 |
| 4 | C2-C3-C4-C5 -28°; C4-C5-C6-C7 -55°; C6-C7-C8-O9 5°; C7-C8-O10-H17 -180° | 3.39 |
| 5 | C2-C3-C4-C5 -118°; C4-C5-C6-C7 55°; C6-C7-C8-O9 -158°; C7-C8-O10-H17 -176° | 3.90 |

### CN(C)COC(=O)c1cccc(N)c1

| conformer | shape | ΔE (kcal/mol) |
| --- | --- | --- |
| 1 | C1-N2-C4-O5 61°; N2-C4-O5-C6 100°; C4-O5-C6-O7 3°; O5-C6-C8-C9 4°; C11-C12-N13-H26 158° | 0.00 |
| 2 | C1-N2-C4-O5 65°; N2-C4-O5-C6 179°; C4-O5-C6-O7 0°; O5-C6-C8-C9 -1°; C11-C12-N13-H26 -158° | 0.32 |
| 3 | C1-N2-C4-O5 64°; N2-C4-O5-C6 -180°; C4-O5-C6-O7 0°; O5-C6-C8-C9 180°; C11-C12-N13-H26 -157° | 0.60 |